**Calculated electron affinities of radicals (isolated molecules, 298.15 K, ±0.03 eV)**

{"radical": "C#Cc1cccc2ccc(C[NH])cc12", "anion": "C#Cc1cccc2ccc(C[NH-])cc12", "electron_affinity_ev": 1.262}
{"radical": "C#Cc1cccc2ccc([NH])cc12", "anion": "C#Cc1cccc2ccc([NH-])cc12", "electron_affinity_ev": 2.051}
{"radical": "C#Cc1cccc2ccc(NC([CH2])=O)cc12", "anion": "C#Cc1cccc2ccc(NC([CH2-])=O)cc12", "electron_affinity_ev": 2.148}
{"radical": "C#Cc1cccc2ccc(S([CH2])(=O)=O)cc12", "anion": "C#Cc1cccc2ccc(S([CH2-])(=O)=O)cc12", "electron_affinity_ev": 2.498}
{"radical": "C#Cc1cccc2ccc([O])cc12", "anion": "C#Cc1cccc2ccc([O-])cc12", "electron_affinity_ev": 2.558}
{"radical": "C#Cc1cccc2ccc([S])cc12", "anion": "C#Cc1cccc2ccc([S-])cc12", "electron_affinity_ev": 2.593}
{"radical": "C#Cc1cccc2ccc([N]C(C)=O)cc12", "anion": "C#Cc1cccc2ccc([N-]C(C)=O)cc12", "electron_affinity_ev": 2.809}
{"radical": "[C]#Cc1cccc2ccc(N)cc12", "anion": "[C-]#Cc1cccc2ccc(N)cc12", "electron_affinity_ev": 3.093}
{"radical": "[C]#Cc1cccc2ccc(OC)cc12", "anion": "[C-]#Cc1cccc2ccc(OC)cc12", "electron_affinity_ev": 3.221}
{"radical": "[C]#Cc1cccc2ccc(O)cc12", "anion": "[C-]#Cc1cccc2ccc(O)cc12", "electron_affinity_ev": 3.261}
{"radical": "[C]#Cc1cccc2ccc(C=C)cc12", "anion": "[C-]#Cc1cccc2ccc(C=C)cc12", "electron_affinity_ev": 3.301}
{"radical": "[C]#Cc1cccc2ccc(NC(C)=O)cc12", "anion": "[C-]#Cc1cccc2ccc(NC(C)=O)cc12", "electron_affinity_ev": 3.336}
{"radical": "[C]#Cc1cccc2ccc(S)cc12", "anion": "[C-]#Cc1cccc2ccc(S)cc12", "electron_affinity_ev": 3.336}
{"radical": "[C]#Cc1cccc2ccc(S(C)(=O)=O)cc12", "anion": "[C-]#Cc1cccc2ccc(S(C)(=O)=O)cc12", "electron_affinity_ev": 3.636}